Bond strengths, calculated (gas phase, 298.15 K, machine-learned potential, ±0.6 kcal/mol)

CS(=O)CSC(=O)CCN

bond: radicals formed | bond dissociation enthalpy (kcal/mol)
C-H: [CH2]S(=O)CSC(=O)CCN + hydrogen atom ([H]) | 102.0
N-H: CS(=O)CSC(=O)CC[NH] + hydrogen atom ([H]) | 101.6
C-H: CS(=O)[CH]SC(=O)CCN + hydrogen atom ([H]) | 96.3
C-H: CS(=O)CSC(=O)[CH]CN + hydrogen atom ([H]) | 95.3
C-H: CS(=O)CSC(=O)C[CH]N + hydrogen atom ([H]) | 92.3
C-N: [CH2]CC(=O)SCS(C)=O + amino radical ([NH2]) | 88.0
C-C: CS(=O)CS[C]=O + [CH2]CN | 86.7
C-C: [CH2]C(=O)SCS(C)=O + [CH2]N | 80.2
C-S: [CH2]S(C)=O + NCCC(=O)[S] | 78.0
C-S: CS(=O)C[S] + NCC[C]=O | 77.3
C-S: methyl radical ([CH3]) + NCCC(=O)SC[S]=O | 56.5
C-S: C[S]=O + [CH2]SC(=O)CCN | 48.9

CS(=O)CSC(=O)CCc1ccccc1

C-H: CS(=O)CSC(=O)CCc1cc[c]cc1 + hydrogen atom ([H]) | 113.1
C-H: CS(=O)CSC(=O)CCc1[c]cccc1 + hydrogen atom ([H]) | 113.0
C-H: CS(=O)CSC(=O)CCc1c[c]ccc1 + hydrogen atom ([H]) | 112.6
C-C: [CH2]CC(=O)SCS(C)=O + phenyl radical ([c]1ccccc1) | 105.2
C-H: [CH2]S(=O)CSC(=O)CCc1ccccc1 + hydrogen atom ([H]) | 102.1
C-H: CS(=O)[CH]SC(=O)CCc1ccccc1 + hydrogen atom ([H]) | 96.1
C-H: CS(=O)CSC(=O)[CH]Cc1ccccc1 + hydrogen atom ([H]) | 93.7
C-H: CS(=O)CSC(=O)C[CH]c1ccccc1 + hydrogen atom ([H]) | 89.8
C-C: CS(=O)CS[C]=O + [CH2]Cc1ccccc1 | 87.1
C-S: [CH2]S(C)=O + O=C([S])CCc1ccccc1 | 78.9
C-S: CS(=O)C[S] + O=[C]CCc1ccccc1 | 78.0
C-C: [CH2]C(=O)SCS(C)=O + benzyl radical ([CH2]c1ccccc1) | 75.5
C-S: methyl radical ([CH3]) + O=[S]CSC(=O)CCc1ccccc1 | 56.4
C-S: C[S]=O + [CH2]SC(=O)CCc1ccccc1 | 49.4